Reaction energies, computed (gas phase, 298.15 K, ±4 kJ/mol):

reaction: type | reaction enthalpy (kJ/mol)
- CCc1cccc(N)c1 + O=C(O)CF -> CCc1cccc(NC(=O)CF)c1 + water (O): reverse of the hydrolysis of the C(=O)-N bond | -27.6
- CCc1ccc([N+](=O)[O-])c(NC(=O)CF)c1 + water (O) -> CCc1cccc(NC(=O)CF)c1 + nitric acid (O[N+](=O)[O-]): reverse of the nitration of the aromatic ring with nitric acid | 124.7
- CCc1ccc(Cl)c(NC(=O)CF)c1 + hydrogen chloride (Cl) -> CCc1cccc(NC(=O)CF)c1 + chlorine (ClCl): reverse of the chlorination of the aromatic ring | 124.8
- CCF + CCc1cccc(NC=O)c1 -> CCc1cccc(NC(=O)CF)c1 + methane (C): reverse of the exchange of groups with methane | -28.9
- CCc1cccc(NC(=O)C(N)Cl)c1 + hydrogen chloride (Cl) -> CCc1cccc(NC(=O)CN)c1 + chlorine (ClCl): reverse of the chlorination of a saturated carbon | 120.5
- CCc1ccc([N+](=O)[O-])c(NC(=O)CN)c1 + water (O) -> CCc1cccc(NC(=O)CN)c1 + nitric acid (O[N+](=O)[O-]): reverse of the nitration of the aromatic ring with nitric acid | 126.0
- CCc1cccc(NC(=O)CN)c1[N+](=O)[O-] + water (O) -> CCc1cccc(NC(=O)CN)c1 + nitric acid (O[N+](=O)[O-]): reverse of the nitration of the aromatic ring with nitric acid | 113.0
- CCc1cccc(NC(C)=O)c1 + methylamine (CN) -> CCc1cccc(NC(=O)CN)c1 + methane (C): reverse of the exchange of groups with methane | -29.5
- CCc1cccc(NC(=O)CNC(=O)CCl)c1 + hydrogen chloride (Cl) -> CCc1cccc(NC(=O)CNC(C)=O)c1 + chlorine (ClCl): reverse of the chlorination of a saturated carbon | 109.6
- CCc1cccc(NC(=O)CNC(C)=O)c1[N+](=O)[O-] + water (O) -> CCc1cccc(NC(=O)CNC(C)=O)c1 + nitric acid (O[N+](=O)[O-]): reverse of the nitration of the aromatic ring with nitric acid | 107.7
- CC(=O)NCC(=O)Nc1cccc(CCCl)c1 + hydrogen chloride (Cl) -> CCc1cccc(NC(=O)CNC(C)=O)c1 + chlorine (ClCl): reverse of the chlorination of a saturated carbon | 122.0
- CCc1cccc(NC(C)=O)c1 + N-methylacetamide (CNC(C)=O) -> CCc1cccc(NC(=O)CNC(C)=O)c1 + methane (C): reverse of the exchange of groups with methane | -28.9
- CCc1cc(Cl)cc(NC(=O)COC(C)=O)c1 + hydrogen chloride (Cl) -> CCc1cccc(NC(=O)COC(C)=O)c1 + chlorine (ClCl): reverse of the chlorination of the aromatic ring | 123.6
- acetic acid (CC(=O)O) + CCc1cccc(NC(=O)CO)c1 -> CCc1cccc(NC(=O)COC(C)=O)c1 + water (O): reverse of the hydrolysis of the C(=O)-O bond | -8.1
- CCc1cccc(NC(=O)COC(=O)CCl)c1 + hydrogen chloride (Cl) -> CCc1cccc(NC(=O)COC(C)=O)c1 + chlorine (ClCl): reverse of the chlorination of a saturated carbon | 98.0
- CCc1cccc(NC(=O)C(Cl)OC(C)=O)c1 + hydrogen chloride (Cl) -> CCc1cccc(NC(=O)COC(C)=O)c1 + chlorine (ClCl): reverse of the chlorination of a saturated carbon | 111.4
- COCC(=O)Nc1cccc(CCCl)c1 + hydrogen chloride (Cl) -> CCc1cccc(NC(=O)COC)c1 + chlorine (ClCl): reverse of the chlorination of a saturated carbon | 121.3
- CCc1cc(NC(=O)COC)ccc1Cl + hydrogen chloride (Cl) -> CCc1cccc(NC(=O)COC)c1 + chlorine (ClCl): reverse of the chlorination of the aromatic ring | 124.7
- COCC(=O)Nc1cccc(C(C)Cl)c1 + hydrogen chloride (Cl) -> CCc1cccc(NC(=O)COC)c1 + chlorine (ClCl): reverse of the chlorination of a saturated carbon | 125.6
- CCc1cccc(N)c1 + COCC(=O)O -> CCc1cccc(NC(=O)COC)c1 + water (O): reverse of the hydrolysis of the C(=O)-N bond | -26.0
- CCc1ccc(Cl)c(NC(=O)CS(C)(=O)=O)c1 + hydrogen chloride (Cl) -> CCc1cccc(NC(=O)CS(C)(=O)=O)c1 + chlorine (ClCl): reverse of the chlorination of the aromatic ring | 121.4
- CS(=O)(=O)CC(=O)Nc1cccc(CCCl)c1 + hydrogen chloride (Cl) -> CCc1cccc(NC(=O)CS(C)(=O)=O)c1 + chlorine (ClCl): reverse of the chlorination of a saturated carbon | 119.3
- CCc1cccc(NC(=O)CS(=O)(=O)CCl)c1 + hydrogen chloride (Cl) -> CCc1cccc(NC(=O)CS(C)(=O)=O)c1 + chlorine (ClCl): reverse of the chlorination of a saturated carbon | 90.8
- CCc1cccc(N)c1 + CS(=O)(=O)CC(=O)O -> CCc1cccc(NC(=O)CS(C)(=O)=O)c1 + water (O): reverse of the hydrolysis of the C(=O)-N bond | -27.8
- CCc1cc(NC(=O)CS)ccc1[N+](=O)[O-] + water (O) -> CCc1cccc(NC(=O)CS)c1 + nitric acid (O[N+](=O)[O-]): reverse of the nitration of the aromatic ring with nitric acid | 120.6
- O=C(CS)Nc1cccc(CCCl)c1 + hydrogen chloride (Cl) -> CCc1cccc(NC(=O)CS)c1 + chlorine (ClCl): reverse of the chlorination of a saturated carbon | 120.9
- ethane (CC) + Cc1cccc(NC(=O)CS)c1 -> CCc1cccc(NC(=O)CS)c1 + methane (C): reverse of the exchange of groups with methane | -11.3
- CCc1ccc([N+](=O)[O-])c(NC(=O)CS)c1 + water (O) -> CCc1cccc(NC(=O)CS)c1 + nitric acid (O[N+](=O)[O-]): reverse of the nitration of the aromatic ring with nitric acid | 122.1
- CCc1cc(NC(=O)CSC)ccc1[N+](=O)[O-] + water (O) -> CCc1cccc(NC(=O)CSC)c1 + nitric acid (O[N+](=O)[O-]): reverse of the nitration of the aromatic ring with nitric acid | 119.3
- CCc1cc(NC(=O)CSC)ccc1Cl + hydrogen chloride (Cl) -> CCc1cccc(NC(=O)CSC)c1 + chlorine (ClCl): reverse of the chlorination of the aromatic ring | 124.2
- CCc1cccc(NC(=O)CSCCl)c1 + hydrogen chloride (Cl) -> CCc1cccc(NC(=O)CSC)c1 + chlorine (ClCl): reverse of the chlorination of a saturated carbon | 106.6
- CCc1cccc(NC(=O)CSC)c1Cl + hydrogen chloride (Cl) -> CCc1cccc(NC(=O)CSC)c1 + chlorine (ClCl): reverse of the chlorination of the aromatic ring | 126.4